## Conformers, computed (isolated molecules, atoms numbered as in the SMILES, hydrogens last, from a machine-learned potential, ±0.004 eV)

### O=C(O)CCC=C=CCF

conformer: shape, energy above the lowest (eV)
1: O1-C2-O3-H11 10°; O1-C2-C4-C5 -114°; C2-C4-C5-C6 56°; C4-C5-C6-C7 -88°; C7-C8-C9-F10 -102°, 0.000
2: O1-C2-O3-H11 -1°; O1-C2-C4-C5 -9°; C2-C4-C5-C6 -66°; C4-C5-C6-C7 -113°; C7-C8-C9-F10 119°, 0.038
3: O1-C2-O3-H11 1°; O1-C2-C4-C5 9°; C2-C4-C5-C6 66°; C4-C5-C6-C7 116°; C7-C8-C9-F10 118°, 0.039
4: O1-C2-O3-H11 7°; O1-C2-C4-C5 -57°; C2-C4-C5-C6 -68°; C4-C5-C6-C7 61°; C7-C8-C9-F10 112°, 0.067
5: O1-C2-O3-H11 1°; O1-C2-C4-C5 131°; C2-C4-C5-C6 -59°; C4-C5-C6-C7 -116°; C7-C8-C9-F10 -119°, 0.097

19
O=C(O)CCC=C=CCF conformer 1, 0.000 eV
O -1.628 1.170 -0.789
C -0.791 0.487 -1.321
O 0.435 0.940 -1.634
C -0.941 -0.973 -1.652
C 0.042 -1.803 -0.809
C -0.147 -1.544 0.667
C 0.477 -0.575 1.284
C 1.069 0.469 1.810
C 0.455 1.828 1.704
F 1.108 2.559 0.692
H 0.537 1.810 -1.221
H -1.971 -1.253 -1.447
H -0.732 -1.127 -2.711
H 1.059 -1.543 -1.098
H -0.110 -2.859 -1.023
H -0.880 -2.131 1.208
H 2.032 0.373 2.297
H -0.592 1.768 1.423
H 0.578 2.403 2.619

19
O=C(O)CCC=C=CCF conformer 2, 0.038 eV
O -1.983 0.627 2.449
C -1.306 1.572 2.134
O -0.958 2.537 3.008
C -0.765 1.847 0.759
C -0.975 0.684 -0.202
C -0.186 -0.536 0.193
C 0.813 -1.002 -0.509
C 1.796 -1.478 -1.232
C 1.583 -2.502 -2.298
F 1.967 -1.982 -3.531
H -1.361 2.296 3.852
H 0.291 2.103 0.850
H -1.270 2.744 0.396
H -0.682 0.995 -1.203
H -2.035 0.430 -0.224
H -0.466 -1.032 1.115
H 2.810 -1.133 -1.069
H 2.195 -3.387 -2.126
H 0.535 -2.784 -2.363

19
O=C(O)CCC=C=CCF conformer 3, 0.039 eV
O 1.734 -0.111 -2.714
C 0.961 -0.996 -2.455
O 0.271 -1.658 -3.405
C 0.653 -1.520 -1.080
C 1.259 -0.664 0.026
C 0.645 0.709 0.089
C -0.035 1.143 1.119
C -0.712 1.571 2.154
C -2.189 1.390 2.279
F -2.477 0.607 3.394
H 0.542 -1.278 -4.251
H -0.430 -1.597 -0.977
H 1.041 -2.539 -1.036
H 2.330 -0.566 -0.151
H 1.119 -1.166 0.981
H 0.784 1.358 -0.768
H -0.203 2.083 2.962
H -2.597 0.891 1.403
H -2.694 2.344 2.428

19
O=C(O)CCC=C=CCF conformer 4, 0.067 eV
O 1.623 1.560 -0.486
C 0.693 1.065 -1.066
O 0.801 -0.044 -1.819
C -0.718 1.594 -1.013
C -1.204 1.655 0.438
C -1.379 0.286 1.063
C -0.406 -0.575 1.215
C 0.579 -1.432 1.326
C 0.902 -2.407 0.243
F 2.139 -2.084 -0.334
H 1.701 -0.381 -1.695
H -0.699 2.601 -1.430
H -1.373 0.974 -1.620
H -2.158 2.178 0.468
H -0.491 2.241 1.017
H -2.369 -0.000 1.396
H 1.201 -1.436 2.213
H 0.156 -2.376 -0.546
H 1.002 -3.420 0.630

### O=CC=C=CCCCO

1: O1-C2-C3-C4 -3°; C4-C5-C6-C7 -116°; C5-C6-C7-C8 60°; C6-C7-C8-O9 -77°; C7-C8-O9-H19 108°; hydrogen bond O9-H···O1 1.97 Å, 0.000
2: O1-C2-C3-C4 179°; C4-C5-C6-C7 115°; C5-C6-C7-C8 177°; C6-C7-C8-O9 -63°; C7-C8-O9-H19 178°, 0.031
3: O1-C2-C3-C4 -180°; C4-C5-C6-C7 -116°; C5-C6-C7-C8 -179°; C6-C7-C8-O9 -60°; C7-C8-O9-H19 -67°, 0.052
4: O1-C2-C3-C4 179°; C4-C5-C6-C7 120°; C5-C6-C7-C8 79°; C6-C7-C8-O9 -62°; C7-C8-O9-H19 -176°, 0.061
5: O1-C2-C3-C4 180°; C4-C5-C6-C7 -118°; C5-C6-C7-C8 -178°; C6-C7-C8-O9 -180°; C7-C8-O9-H19 -180°, 0.065

19
O=CC=C=CCCCO conformer 1, 0.000 eV
O -2.380 -0.016 -1.184
C -2.550 1.163 -0.946
C -1.732 1.960 -0.014
C -0.766 1.378 0.666
C 0.155 0.658 1.239
C 1.515 0.423 0.641
C 1.763 -1.050 0.311
C 0.773 -1.642 -0.681
O -0.470 -1.937 -0.073
H -3.363 1.709 -1.448
H -1.951 3.015 0.084
H -0.083 0.170 2.178
H 2.273 0.768 1.347
H 1.617 1.024 -0.263
H 2.772 -1.140 -0.098
H 1.729 -1.650 1.222
H 1.181 -2.575 -1.074
H 0.638 -0.962 -1.528
H -1.122 -1.297 -0.381

19
O=CC=C=CCCCO conformer 2, 0.031 eV
O 2.573 -1.219 4.074
C 1.736 -1.103 3.208
C 0.878 0.084 3.058
C 0.008 0.143 2.073
C -0.823 0.164 1.067
C -0.480 0.688 -0.300
C -0.516 -0.419 -1.350
C -0.250 0.106 -2.743
O -1.293 1.016 -3.070
H 1.565 -1.897 2.462
H 0.995 0.884 3.777
H -1.821 -0.234 1.218
H -1.195 1.462 -0.578
H 0.510 1.146 -0.277
H 0.231 -1.179 -1.110
H -1.492 -0.907 -1.341
H -0.227 -0.723 -3.455
H 0.722 0.609 -2.773
H -1.122 1.378 -3.940

19
O=CC=C=CCCCO conformer 3, 0.052 eV
O -2.122 -0.763 -4.259
C -1.699 -0.854 -3.129
C -2.365 -0.260 -1.959
C -1.837 -0.399 -0.762
C -1.264 -0.552 0.401
C -0.240 0.393 0.967
C 1.113 -0.287 1.154
C 2.155 0.651 1.737
O 2.397 1.781 0.912
H -0.768 -1.402 -2.906
H -3.288 0.281 -2.124
H -1.533 -1.421 0.992
H -0.131 1.258 0.316
H -0.591 0.758 1.936
H 1.010 -1.152 1.815
H 1.465 -0.669 0.191
H 3.084 0.107 1.930
H 1.806 1.055 2.686
H 2.808 1.477 0.101

19
O=CC=C=CCCCO conformer 4, 0.061 eV
O 3.041 3.768 -0.957
C 2.333 2.792 -0.848
C 2.522 1.758 0.181
C 1.700 0.731 0.238
C 0.846 -0.255 0.259
C -0.433 -0.218 1.056
C -1.691 -0.373 0.196
C -2.000 -1.797 -0.207
O -0.932 -2.297 -1.004
H 1.485 2.618 -1.532
H 3.349 1.878 0.869
H 1.048 -1.142 -0.328
H -0.410 -1.017 1.801
H -0.476 0.726 1.598
H -1.606 0.247 -0.699
H -2.549 -0.005 0.762
H -2.122 -2.413 0.690
H -2.938 -1.823 -0.767
H -1.166 -3.175 -1.308

### O=CCC=C=Cc1ccc(F)cc1

1: O1-C2-C3-C4 4°; C2-C3-C4-C5 -111°; C5-C6-C7-C8 -179°, 0.000
2: O1-C2-C3-C4 2°; C2-C3-C4-C5 -115°; C5-C6-C7-C8 -178°, 0.000
3: O1-C2-C3-C4 -1°; C2-C3-C4-C5 -119°; C5-C6-C7-C8 -179°, 0.001
4: O1-C2-C3-C4 -117°; C2-C3-C4-C5 -107°; C5-C6-C7-C8 1°, 0.023
5: O1-C2-C3-C4 -127°; C2-C3-C4-C5 15°; C5-C6-C7-C8 -175°, 0.046

### O=CCC=C=Cc1ccccc1

1: O1-C2-C3-C4 -1°; C2-C3-C4-C5 -124°; C5-C6-C7-C8 -177°, 0.000
2: O1-C2-C3-C4 -119°; C2-C3-C4-C5 -103°; C5-C6-C7-C8 3°, 0.012
3: O1-C2-C3-C4 -3°; C2-C3-C4-C5 -129°; C5-C6-C7-C8 1°, 0.013
4: O1-C2-C3-C4 -119°; C2-C3-C4-C5 -105°; C5-C6-C7-C8 1°, 0.015
5: O1-C2-C3-C4 -131°; C2-C3-C4-C5 116°; C5-C6-C7-C8 4°, 0.038

### O=[N+]([O-])C=C=CCCCl

1: O1-N2-C4-C5 176°; C5-C6-C7-C8 -116°; C6-C7-C8-Cl9 -65°, 0.000
2: O1-N2-C4-C5 -180°; C5-C6-C7-C8 121°; C6-C7-C8-Cl9 62°, 0.013
3: O1-N2-C4-C5 177°; C5-C6-C7-C8 -110°; C6-C7-C8-Cl9 -176°, 0.025
4: O1-N2-C4-C5 179°; C5-C6-C7-C8 121°; C6-C7-C8-Cl9 -65°, 0.027

15
O=[N+]([O-])C=C=CCCCl conformer 1, 0.000 eV
O 3.678 1.948 0.115
N 2.743 1.161 0.178
O 2.649 0.232 0.962
C 1.662 1.388 -0.782
C 0.657 0.555 -0.839
C -0.345 -0.276 -0.873
C -1.562 -0.133 -0.003
C -1.706 -1.298 0.961
Cl -1.987 -2.829 0.083
H 1.814 2.263 -1.390
H -0.290 -1.136 -1.531
H -2.454 -0.074 -0.628
H -1.493 0.787 0.578
H -2.560 -1.155 1.615
H -0.807 -1.434 1.554

15
O=[N+]([O-])C=C=CCCCl conformer 2, 0.013 eV
O 0.969 1.933 -3.754
N 1.096 1.156 -2.818
O 2.135 0.613 -2.481
C -0.122 0.882 -2.057
C -0.091 0.067 -1.035
C -0.053 -0.734 -0.009
C 0.243 -0.274 1.390
C -0.887 -0.582 2.356
Cl -1.162 -2.342 2.493
H -0.982 1.407 -2.435
H -0.242 -1.791 -0.164
H 1.152 -0.766 1.739
H 0.420 0.801 1.395
H -0.650 -0.227 3.353
H -1.825 -0.143 2.028

15
O=[N+]([O-])C=C=CCCCl conformer 3, 0.025 eV
O 3.111 2.698 -0.425
N 2.119 1.996 -0.570
O 1.744 1.504 -1.621
C 1.342 1.745 0.644
C 0.238 1.051 0.578
C -0.855 0.343 0.511
C -0.882 -1.157 0.619
C -1.234 -1.761 -0.730
Cl -1.375 -3.533 -0.598
H 1.777 2.185 1.524
H -1.791 0.861 0.328
H -1.628 -1.457 1.354
H 0.086 -1.530 0.948
H -2.189 -1.393 -1.095
H -0.464 -1.551 -1.466

15
O=[N+]([O-])C=C=CCCCl conformer 4, 0.027 eV
O -3.852 -1.694 0.887
N -2.642 -1.541 0.984
O -1.858 -2.354 1.444
C -2.126 -0.264 0.493
C -0.850 0.003 0.569
C 0.424 0.265 0.626
C 1.395 -0.087 -0.463
C 2.116 1.129 -1.014
Cl 0.987 2.243 -1.830
H -2.893 0.377 0.092
H 0.809 0.764 1.510
H 0.881 -0.611 -1.267
H 2.151 -0.761 -0.053
H 2.855 0.835 -1.753
H 2.604 1.696 -0.226

### O=[N+]([O-])C=C=CC[SiH3]

1: O1-N2-C4-C5 -180°; C5-C6-C7-Si8 104°, 0.000
2: O1-N2-C4-C5 0°; C5-C6-C7-Si8 100°, 0.000
3: O1-N2-C4-C5 1°; C5-C6-C7-Si8 -104°, 0.007

15
O=[N+]([O-])C=C=CC[SiH3] conformer 1, 0.000 eV
O -2.235 1.688 -3.014
N -1.392 1.120 -2.331
O -0.830 0.077 -2.621
C -1.058 1.775 -1.066
C -0.170 1.249 -0.267
C 0.711 0.705 0.528
C 0.396 -0.336 1.558
Si 0.941 -2.045 0.976
H -1.614 2.684 -0.908
H 1.749 0.994 0.399
H -0.673 -0.358 1.765
H 0.913 -0.102 2.491
H 2.379 -2.006 0.646
H 0.714 -3.019 2.061
H 0.169 -2.426 -0.218

15
O=[N+]([O-])C=C=CC[SiH3] conformer 2, 0.000 eV
O 0.614 -2.342 -1.234
N 1.531 -2.432 -0.435
O 2.475 -3.206 -0.520
C 1.537 -1.554 0.738
C 0.569 -0.699 0.921
C -0.401 0.160 1.079
C -0.421 1.535 0.485
Si -1.488 1.570 -1.072
H 2.394 -1.712 1.371
H -1.274 -0.165 1.635
H 0.588 1.855 0.225
H -0.824 2.246 1.207
H -2.836 1.069 -0.743
H -1.587 2.960 -1.559
H -0.876 0.713 -2.100

15
O=[N+]([O-])C=C=CC[SiH3] conformer 3, 0.007 eV
O -1.367 -2.889 1.269
N -0.158 -2.952 1.416
O 0.469 -3.952 1.742
C 0.646 -1.750 1.189
C 0.073 -0.627 0.847
C -0.499 0.492 0.496
C -0.718 0.927 -0.921
Si 0.512 2.263 -1.417
H 1.699 -1.918 1.338
H -0.810 1.166 1.287
H -1.729 1.323 -1.028
H -0.621 0.079 -1.599
H 0.185 2.771 -2.762
H 0.445 3.369 -0.442
H 1.873 1.696 -1.414